Calculated geometry of CC[C@@H](C(=O)O)c1ccco1, C8H10O3 (gas phase, Å, at the energy minimum)

Rotational constants (GHz): 1.480, 0.940, 0.717

21
C8H10O3
C -0.343 1.812 1.605
C 0.338 1.747 0.247
C -0.261 0.660 -0.646
C 0.374 0.686 -2.024
O 1.336 1.332 -2.340
O -0.284 -0.114 -2.888
C -0.137 -0.700 -0.051
C -1.036 -1.654 0.297
C -0.279 -2.739 0.848
C 1.018 -2.357 0.790
O 1.127 -1.114 0.245
H -0.249 0.867 2.139
H -1.407 2.032 1.503
H 0.102 2.592 2.220
H 1.403 1.551 0.360
H 0.251 2.702 -0.270
H -1.330 0.835 -0.789
H 0.189 -0.052 -3.727
H -2.102 -1.592 0.171
H -0.651 -3.671 1.233
H 1.941 -2.824 1.079